# Conformers (calculated, isolated molecules, atoms numbered as in the SMILES, hydrogens last, from a machine-learned potential, ±0.4 kJ/mol)

## CP(C)[C@@H](O)[C@H](O)Cc1ccc([N+](=O)[O-])cc1

conformer: shape | ΔE (kJ/mol)
1: C1-P2-C4-O5 -49°; P2-C4-O5-H25 168°; P2-C4-C6-O7 -176°; C4-C6-O7-H27 170°; C4-C6-C8-C9 179°; hydrogen bond O5-H···O7 2.11 Å | 0.0
2: C1-P2-C4-O5 -48°; P2-C4-O5-H25 171°; P2-C4-C6-O7 -178°; C4-C6-O7-H27 155°; C4-C6-C8-C9 52°; hydrogen bond O5-H···O7 2.15 Å | 3.8
3: C1-P2-C4-O5 76°; P2-C4-O5-H25 63°; P2-C4-C6-O7 -57°; C4-C6-O7-H27 -172°; C4-C6-C8-C9 -63° | 6.9
4: C1-P2-C4-O5 43°; P2-C4-O5-H25 165°; P2-C4-C6-O7 -176°; C4-C6-O7-H27 169°; C4-C6-C8-C9 177°; hydrogen bond O5-H···O7 2.16 Å | 7.5
5: C1-P2-C4-O5 -33°; P2-C4-O5-H25 74°; P2-C4-C6-O7 -65°; C4-C6-O7-H27 86°; C4-C6-C8-C9 -171° | 8.2

## CCc1cnc2cc(Sc3ccncc3P(C)C)ccc2n1

1: C1-C2-C3-C4 91°; C7-C8-S9-C10 120°; C8-S9-C10-C11 -18°; C14-C15-P16-C17 99° | 0.0
2: C1-C2-C3-C4 96°; C7-C8-S9-C10 -124°; C8-S9-C10-C11 25°; C14-C15-P16-C17 108° | 0.7
3: C1-C2-C3-C4 106°; C7-C8-S9-C10 126°; C8-S9-C10-C11 -26°; C14-C15-P16-C17 -6° | 0.9
4: C1-C2-C3-C4 98°; C7-C8-S9-C10 -11°; C8-S9-C10-C11 -74°; C14-C15-P16-C17 107° | 2.6
5: C1-C2-C3-C4 82°; C7-C8-S9-C10 -7°; C8-S9-C10-C11 102°; C14-C15-P16-C17 102° | 3.5

## c1ccc(SCc2ccccn2)cc1

1: C3-C4-S5-C6 -169°; C4-S5-C6-C7 63°; S5-C6-C7-C8 47° | 0.0
2: C3-C4-S5-C6 -164°; C4-S5-C6-C7 60°; S5-C6-C7-C8 42° | 0.1
3: C3-C4-S5-C6 -79°; C4-S5-C6-C7 -66°; S5-C6-C7-C8 92° | 1.7
4: C3-C4-S5-C6 110°; C4-S5-C6-C7 -53°; S5-C6-C7-C8 -69° | 2.7